# Bracelet cut from germanium, Ge64H80, heated, 1.5 ps at each temperature, calculated

| temperature (K) | bonds left from before heating | pieces | outcome |
| --- | --- | --- | --- |
| 300 | 100% | 1 | holds its shape |
| 700 | 100% | 1 | holds its shape |
| 1100 | 100% | 1 | holds its shape |
| 1600 | 100% | 1 | holds its shape |
| 2200 | 88% | 2 | loses a piece |

Pieces at the end of 2200 K: Ge64H78 and H2 (hydrogen)

# Bracelet cut from zinc oxide, Zn19O19, heated, 1.5 ps at each temperature

{"temperature (K)": "300", "bonds left from before heating": "100%", "pieces": "1", "outcome": "bends but holds"}
{"temperature (K)": "700", "bonds left from before heating": "93%", "pieces": "1", "outcome": "bends but holds"}
{"temperature (K)": "1100", "bonds left from before heating": "98%", "pieces": "1", "outcome": "bends but holds"}
{"temperature (K)": "1600", "bonds left from before heating": "91%", "pieces": "1", "outcome": "bends but holds"}
{"temperature (K)": "2200", "bonds left from before heating": "82%", "pieces": "1", "outcome": "rearranges"}

Relaxed (Å):
O (-7.94, -1.16, -1.19); Zn (-7.47, -2.53, -0.21); Zn (-7.86, 0.56, -0.87); Zn (-6.98, 3.35, 0.36); O (-7.05, -3.92, 0.76); O (-7.86, 2.29, -0.71); O (-6.21, 4.52, 1.41); Zn (-5.89, -5.19, 0.48); Zn (-4.55, 4.65, 1.93); O (-4.78, -6.54, 0.35); O (-2.92, 4.74, 2.54); Zn (-3.35, -6.74, -0.64); Zn (-1.63, 5.89, 2.27); O (-1.95, -7.08, -1.62); O (-0.32, 7.03, 2.04); Zn (-0.37, -6.33, -1.63); Zn (1.40, 6.70, 2.02); O (1.23, -5.63, -1.80); O (3.14, 6.52, 2.01); Zn (2.37, -5.06, -0.62); Zn (4.03, 5.09, 1.55); O (3.55, -4.50, 0.55); O (4.98, 3.67, 1.18); Zn (4.83, -3.34, 0.41); Zn (4.82, 0.65, -2.12); Zn (4.97, 2.72, -0.34); O (6.16, -2.18, 0.38); O (5.84, 0.17, -3.60); O (4.65, 0.70, -0.25); O (5.25, 2.63, -2.20); Zn (7.76, -1.95, -0.57); Zn (7.49, -0.60, -3.33); Zn (6.11, -0.16, 0.45); Zn (6.79, 2.05, -3.02); O (8.59, -1.54, -2.16); O (7.99, -0.13, 0.28); O (8.45, 1.26, -2.95); Zn (8.74, 0.44, -1.32)

# Wagon cut from diamond, C24H28, heated, 1.5 ps at each temperature

| temperature (K) | bonds left from before heating | pieces | outcome |
| --- | --- | --- | --- |
| 300 | 100% | 1 | holds its shape |
| 700 | 100% | 1 | holds its shape |
| 1100 | 100% | 1 | holds its shape |
| 1600 | 100% | 1 | holds its shape |
| 2200 | 100% | 1 | holds its shape |